**Calculated geometry (gas phase, Å, at the energy minimum)**

CC[C@@H]([SiH3])Cl, C3H9ClSi

Rotational constants (GHz): 3.618, 2.204, 1.464

14
C3H9ClSi
C -1.218 0.674 -1.536
C -0.054 0.622 -0.559
C -0.088 -0.581 0.373
Si 1.403 -0.701 1.515
Cl -1.543 -0.512 1.443
H -2.166 0.744 -1.006
H -1.242 -0.222 -2.156
H -1.131 1.537 -2.194
H 0.889 0.574 -1.112
H -0.022 1.534 0.041
H -0.205 -1.498 -0.205
H 1.287 -1.891 2.374
H 2.625 -0.802 0.688
H 1.464 0.522 2.335

C#CCOc1cc(S(=O)(=O)C[N+](=O)[O-])c(C(F)(F)F)[nH]1, C9H7F3N2O5S

Rotational constants (GHz): 0.375, 0.297, 0.206

27
C9H7F3N2O5S
C -3.011 -1.846 1.499
C -2.232 -2.560 0.922
C -1.248 -3.372 0.211
O -0.776 -2.732 -0.978
C -0.089 -1.601 -0.759
C 0.356 -0.965 0.371
C 1.020 0.206 -0.088
S 1.678 1.404 0.971
O 1.811 0.815 2.263
O 2.754 2.090 0.333
C 0.381 2.653 1.081
N -0.881 2.087 1.623
O -1.646 1.580 0.813
O -1.053 2.152 2.827
C 0.952 0.241 -1.463
C 1.457 1.208 -2.479
F 2.780 1.203 -2.595
F 0.951 0.892 -3.683
F 1.082 2.461 -2.205
N 0.272 -0.876 -1.855
H -3.691 -1.207 2.006
H -0.399 -3.598 0.860
H -1.685 -4.304 -0.130
H 0.215 -1.249 1.398
H 0.190 3.041 0.087
H 0.752 3.400 1.776
H 0.059 -1.125 -2.805